Computed electron affinities of radicals (isolated molecules, 298.15 K, machine-learned potential, ±0.5 kcal/mol):

radical: anion | electron affinity (kcal/mol)
- [NH]Cc1nnc(N)o1: [NH-]Cc1nnc(N)o1 | 29.9
- [NH]c1nnc(CN)o1: [NH-]c1nnc(CN)o1 | 55.9
- C=NOC(=O)[CH]C(=C)C: C=NOC(=O)[CH-]C(=C)C | 44.1